Calculated geometry (isolated molecules, Å, at the energy minimum)

CN(C)c1cccc(N)c1CO, C9H14N2O

26
C9H14N2O
H -0.6707 0.4684 -3.3242
C 1.0916 -1.3120 2.3368
H 0.9311 -0.6344 3.1866
H 0.6761 -1.6288 -2.4900
H 1.5140 3.2173 0.6751
H 2.0995 -1.1633 1.9568
C 1.0195 2.3473 0.2656
H -1.9536 -1.1751 0.9782
C 0.9233 1.1891 1.0291
C 0.2816 0.0655 0.5065
N -0.7269 1.3379 -2.8154
H -1.9127 -0.9193 -1.6798
H -1.4581 -0.5717 2.5660
H -1.3315 -2.3034 2.1887
C -1.2270 -1.3001 1.7767
C -0.8701 -1.1145 -1.4263
H 1.0048 -2.3332 2.7057
O -0.2520 -1.4654 -2.6720
H -0.4211 2.1225 -3.3659
C -0.1488 1.2798 -1.5497
C 0.4813 2.4031 -1.0080
H -0.8237 -1.9582 -0.7418
H 0.5518 3.3096 -1.5952
C -0.2410 0.0971 -0.7976
H 1.3339 1.1704 2.0268
N 0.1286 -1.1288 1.2673

Rotational constants (GHz): 1.275, 0.823, 0.563

CC(=O)NC(=S)NB(O)O, C3H7BN2O3S

17
C3H7BN2O3S
O 0.6186 -3.4024 -0.0652
H -0.6857 1.9436 0.6457
H -0.8890 -2.1252 2.4223
C 0.2924 2.8199 -1.4845
H 0.8805 3.4175 -0.7888
H 0.5872 -4.2931 0.2861
S -1.2288 0.0510 2.3322
O -0.5128 -2.8883 1.9499
H 0.7178 2.8965 -2.4784
O 0.8129 0.4948 -1.7299
N 0.0486 -1.1361 0.2796
H -0.7259 3.2057 -1.4873
B 0.0288 -2.5123 0.7776
H 0.4871 -0.9627 -0.6216
C 0.3103 1.3767 -1.0624
C -0.4488 -0.0378 0.8632
N -0.2932 1.1523 0.1616

Rotational constants (GHz): 1.676, 0.743, 0.516

O=C(COc1nnns1)c1nc2cn[nH]c2nc1OCF, C9H6FN7O3S

27
C9H6FN7O3S
C 1.3857 -1.3778 -3.4060
N -2.2133 2.8724 0.7924
H 2.6948 -1.8185 2.3238
C 1.0028 -1.0963 -2.0643
C 2.1278 -1.4262 -1.2930
O -3.4964 1.0275 0.1654
H 3.9991 -2.1680 -1.9571
N 2.2091 -1.2998 0.0334
F 3.1132 0.1253 2.4414
O 1.0555 -0.6435 1.9062
C 1.1067 -0.8395 0.5806
N -3.4356 4.0929 2.2126
N 2.6199 -1.8351 -3.4428
O -1.5830 -0.0858 1.6323
C 2.2243 -0.8908 2.6356
C -1.3397 -0.0242 0.4534
N 3.0637 -1.8635 -2.1540
N -0.1103 -0.6286 -1.4900
C -3.2967 2.1443 0.8445
H -2.7194 -0.2405 -1.1936
H 0.8217 -1.2654 -4.3151
H -1.9025 1.3317 -1.1340
C -2.3540 0.5427 -0.5370
C -0.0735 -0.5090 -0.1710
S -4.4818 2.8018 1.8781
H 1.9180 -0.8922 3.6753
N -2.3363 3.9662 1.5829

Rotational constants (GHz): 0.524, 0.150, 0.127

CP(C)c1cc(S[C@@H](Cl)CCO)cc(C(F)F)c1, C12H16ClF2OPS

34
C12H16ClF2OPS
H 2.1947 -2.1168 -0.1252
C -1.6942 1.1039 -3.1337
H -2.6571 0.8729 -3.5888
H 0.2534 -3.4894 -3.2306
F -1.6723 2.4390 -2.8859
S -2.1059 0.7550 2.0807
H 1.5680 -2.4537 -2.6230
C -0.5196 1.3299 2.7147
C -0.8128 -0.9193 -1.9491
H -0.9201 -1.7392 1.3374
H -0.7695 1.8698 3.6243
H 1.7323 3.9903 3.9815
C -0.6011 -1.6763 -0.7967
O 0.9779 3.6385 3.5083
H 1.9389 3.5233 1.6687
H 1.3045 -2.7488 1.2725
C -1.4294 0.3286 -1.8755
C -1.8285 0.8463 -0.6502
F -0.7352 0.8494 -4.0622
H 1.6535 -4.2182 -2.4578
C 0.2441 2.2272 1.7581
H 0.5606 1.6536 0.8862
Cl 0.5398 -0.0318 3.2483
C 0.9862 -3.3571 -2.4361
H -2.2838 1.8238 -0.5864
H -0.4903 -1.2849 -2.9134
H -0.4432 3.0046 1.4197
H 2.1585 2.1171 2.7287
P 0.1650 -3.3374 -0.7966
C -1.0396 -1.1636 0.4292
H 2.2694 -3.8471 0.2864
C 1.6281 -2.9666 0.2560
C 1.4481 2.8786 2.4018
C -1.6205 0.0980 0.5089

Rotational constants (GHz): 0.337, 0.213, 0.157

C[S@@](=O)[C@@H](CN)Cc1ccc(N)cc1, C10H16N2OS

30
C10H16N2OS
C 0.2044 -0.6264 0.6168
C -0.6711 -1.6717 0.3234
H -1.6770 -0.3701 -3.1738
H 2.5382 2.9793 -0.3926
C -1.4796 -2.2269 1.3063
H -1.6657 0.6122 -0.9756
H -1.3287 1.8178 -2.2162
H 0.1857 1.9861 -0.3019
C -0.9529 0.8978 -1.7506
H -0.7244 -2.0385 -0.6928
C -1.4380 -1.7486 2.6171
H 3.3541 1.5260 -1.0698
H -3.0433 -2.7946 3.2809
C 0.3764 1.2249 -1.0662
O 1.8246 1.1039 -3.3228
N -2.2072 -2.3484 3.6198
C 2.8376 2.4542 -1.2985
H -2.4115 -1.7425 4.3970
H 1.2818 -0.7106 -1.2378
S 1.3924 2.0991 -2.3024
C 1.0623 0.0052 -0.4481
N -0.8094 -0.2191 -2.6787
H -0.5018 -0.3343 3.9346
C -0.5610 -0.7066 2.9197
H -2.1453 -3.0442 1.0592
C 0.2436 -0.1581 1.9293
H 0.9230 0.6453 2.1890
H 2.0075 0.3080 0.0019
H 3.4770 3.0923 -1.9031
H -0.0917 -0.0115 -3.3641

Rotational constants (GHz): 1.466, 0.293, 0.261

CC(C)(C)c1cc([SiH3])on1, C7H13NOSi

23
C7H13NOSi
H -2.3868 0.6597 -0.8602
C -0.2344 0.7451 -1.1389
H 0.6124 -1.1851 4.3199
Si 0.7038 -2.2891 3.3492
H 0.6630 -0.2475 -2.8477
H 1.8468 1.3551 -1.2567
H -1.7876 2.2080 -1.4686
H -0.4827 1.0405 -3.2512
H -1.5720 1.7849 0.2316
H -0.3247 -3.3041 3.6301
C 0.4163 -1.5411 1.6674
H 0.0936 0.6087 1.8695
O 0.4355 -2.3574 0.5871
C -0.2821 0.2145 -2.5683
H -1.0655 -0.5322 -2.6845
C 0.8774 1.7907 -1.0158
H 0.9274 2.2005 -0.0068
C 0.1714 -0.2702 1.2547
C 0.0418 -0.3681 -0.1638
C -1.5784 1.3863 -0.7831
H 0.6881 2.6129 -1.7065
H 2.0385 -2.9079 3.4036
N 0.1983 -1.6042 -0.5610

Rotational constants (GHz): 2.704, 0.591, 0.546